Enthalpies of isomers, computed (isolated molecules, 298.15 K)

C8H10N4O3 (±3 kJ/mol)

| isomer | ΔH relative to the lowest isomer listed (kJ/mol) |
| --- | --- |
| NC(=O)c1cnc(/C=N/O)c(CCO)n1 | 0.0 |
| NCNC(=O)Nc1ccc([N+](=O)[O-])cc1 | 60.7 |
| COC(=O)c1ccc(N(N)/C=N/O)nc1 | 91.4 |
| O[C@@H](Cn1cccc1)OCc1nnno1 | 153.0 |
| O=[N+]([O-])/C(=C/[C@@H]1CCCO1)c1nnc[nH]1 | 265.2 |
| CC(C)c1cc(/C(=N/O)[N+](=O)[O-])cnn1 | 416.3 |

C8H12O4 (±2 kJ/mol)

| isomer | ΔH relative to the lowest isomer listed (kJ/mol) |
| --- | --- |
| O=C(O)[C@H]1CC[C@H](C(=O)O)CC1 | 0.0 |
| CC(=O)O[C@@H]1CC[C@H](C(=O)O)C1 | 40.4 |
| COC(=O)[C@@H]1CC[C@H]1CC(=O)O | 134.9 |
| COC(=O)[C@@H]1CC[C@H]1OC(C)=O | 164.0 |
| COC(=O)[C@@H]1CC[C@H]1C(=O)OC | 183.2 |

C13H16 (±1 kJ/mol)

| isomer | ΔH relative to the lowest isomer listed (kJ/mol) |
| --- | --- |
| C=CC[C@@H]1C[C@H]1Cc1ccccc1 | 0.0 |
| C=CC[C@@H]1C[C@@H]1Cc1ccccc1 | 7.5 |